**Bond dissociation enthalpy by substituent (computed, gas phase, 298.15 K, from a machine-learned potential, ±2 kJ/mol)**

| substituent | molecule | product | bond dissociation enthalpy (kJ/mol) |
| --- | --- | --- | --- |
| methyl | CCOC(=O)NC[N+](=O)[O-] | CC[O] + O=[C]NC[N+](=O)[O-] | 431 |
| phenyl | O=C(NC[N+](=O)[O-])OCc1ccccc1 | O=[C]NC[N+](=O)[O-] + [O]Cc1ccccc1 | 430 |
| amino | NCOC(=O)NC[N+](=O)[O-] | NC[O] + O=[C]NC[N+](=O)[O-] | 427 |
| carbamoyl | NC(=O)COC(=O)NC[N+](=O)[O-] | NC(=O)C[O] + O=[C]NC[N+](=O)[O-] | 423 |
| ethyl | CCCOC(=O)NC[N+](=O)[O-] | CCC[O] + O=[C]NC[N+](=O)[O-] | 430 |

| substituent | molecule | product | bond dissociation enthalpy (kJ/mol) |
| --- | --- | --- | --- |
| acetoxy | CC(=O)OCN(C)C(=O)CCN | [CH2]N(COC(C)=O)C(=O)CCN + [H] | 398 |
| benzyl | CN(CCc1ccccc1)C(=O)CCN | [CH2]N(CCc1ccccc1)C(=O)CCN + [H] | 389 |
| carbamoyl | CN(CC(N)=O)C(=O)CCN | [CH2]N(CC(N)=O)C(=O)CCN + [H] | 390 |
| mercapto | CN(CS)C(=O)CCN | [CH2]N(CS)C(=O)CCN + [H] | 391 |
| carboxy | CN(CC(=O)O)C(=O)CCN | [CH2]N(CC(=O)O)C(=O)CCN + [H] | 391 |

| substituent | molecule | product | bond dissociation enthalpy (kJ/mol) |
| --- | --- | --- | --- |
| ethynyl | C#Cc1ccnc(OC)n1 | C#Cc1[c]cnc(OC)n1 + [H] | 488 |
| cyano | COc1nccc(C#N)n1 | COc1nc[c]c(C#N)n1 + [H] | 491 |
| mercapto | COc1nccc(S)n1 | COc1nc[c]c(S)n1 + [H] | 487 |
| hydroxymethyl | COc1nccc(CO)n1 | COc1nc[c]c(CO)n1 + [H] | 485 |
| carbamoyl | COc1nccc(C(N)=O)n1 | COc1nc[c]c(C(N)=O)n1 + [H] | 494 |